Bond strengths, calculated (isolated molecules, 298.15 K, some bonds left out, from a machine-learned potential, ±0.6 kcal/mol)

**COC(=O)CNC(=O)c1cccc(OC)c1**

bond: radicals formed | bond dissociation enthalpy (kcal/mol)
- C-H: COC(=O)CNC(=O)c1cc[c]c(OC)c1 + hydrogen atom, [H] | 113.6
- C-H: COC(=O)CNC(=O)c1c[c]cc(OC)c1 + hydrogen atom, [H] | 112.9
- C-H: COC(=O)CNC(=O)c1[c]ccc(OC)c1 + hydrogen atom, [H] | 112.2
- C-H: COC(=O)CNC(=O)c1[c]c(OC)ccc1 + hydrogen atom, [H] | 111.8
- N-H: COC(=O)C[N]C(=O)c1cccc(OC)c1 + hydrogen atom, [H] | 108.9
- C-O: COC(=O)CNC(=O)c1c[c]ccc1 + methoxy radical, C[O] | 102.6
- C-C: COC(=O)CN[C]=O + COc1c[c]ccc1 | 102.5
- C-O: methoxy radical, C[O] + COc1cccc(C(=O)NC[C]=O)c1 | 101.8
- C-H: [CH2]OC(=O)CNC(=O)c1cccc(OC)c1 + hydrogen atom, [H] | 99.9
- C-H: [CH2]Oc1cccc(C(=O)NCC(=O)OC)c1 + hydrogen atom, [H] | 98.5
- C-N: COC(=O)C[NH] + COc1cccc([C]=O)c1 | 97.0
- C-N: [CH2]C(=O)OC + COc1cccc(C([NH])=O)c1 | 91.2
- C-O: methyl radical, [CH3] + COc1cccc(C(=O)NCC([O])=O)c1 | 90.0
- C-C: CO[C]=O + [CH2]NC(=O)c1cccc(OC)c1 | 87.1
- C-H: COC(=O)[CH]NC(=O)c1cccc(OC)c1 + hydrogen atom, [H] | 83.8
- C-O: COC(=O)CNC(=O)c1cccc([O])c1 + methyl radical, [CH3] | 66.3

**COC(=O)CNC(=O)c1cccc(S(C)(=O)=O)c1**

- C-H: COC(=O)CNC(=O)c1cc[c]c(S(C)(=O)=O)c1 + hydrogen atom, [H] | 114.2
- C-H: COC(=O)CNC(=O)c1c[c]cc(S(C)(=O)=O)c1 + hydrogen atom, [H] | 113.4
- C-H: COC(=O)CNC(=O)c1[c]c(S(C)(=O)=O)ccc1 + hydrogen atom, [H] | 113.4
- C-H: COC(=O)CNC(=O)c1[c]ccc(S(C)(=O)=O)c1 + hydrogen atom, [H] | 111.7
- N-H: COC(=O)C[N]C(=O)c1cccc(S(C)(=O)=O)c1 + hydrogen atom, [H] | 110.5
- C-H: [CH2]S(=O)(=O)c1cccc(C(=O)NCC(=O)OC)c1 + hydrogen atom, [H] | 104.0
- C-C: COC(=O)CN[C]=O + CS(=O)(=O)c1c[c]ccc1 | 101.9
- C-O: methoxy radical, C[O] + CS(=O)(=O)c1cccc(C(=O)NC[C]=O)c1 | 101.5
- C-H: [CH2]OC(=O)CNC(=O)c1cccc(S(C)(=O)=O)c1 + hydrogen atom, [H] | 100.1
- C-N: COC(=O)C[NH] + CS(=O)(=O)c1cccc([C]=O)c1 | 97.8
- C-N: [CH2]C(=O)OC + CS(=O)(=O)c1cccc(C([NH])=O)c1 | 91.5
- C-O: methyl radical, [CH3] + CS(=O)(=O)c1cccc(C(=O)NCC([O])=O)c1 | 89.9
- C-C: CO[C]=O + [CH2]NC(=O)c1cccc(S(C)(=O)=O)c1 | 86.5
- C-H: COC(=O)[CH]NC(=O)c1cccc(S(C)(=O)=O)c1 + hydrogen atom, [H] | 84.6
- C-S: COC(=O)CNC(=O)c1c[c]ccc1 + C[S](=O)=O | 82.4
- C-S: COC(=O)CNC(=O)c1cccc([S](=O)=O)c1 + methyl radical, [CH3] | 71.6

**COC(=O)CNC(=O)c1cccc(SC)c1**

- C-H: COC(=O)CNC(=O)c1cc[c]c(SC)c1 + hydrogen atom, [H] | 113.0
- C-H: COC(=O)CNC(=O)c1c[c]cc(SC)c1 + hydrogen atom, [H] | 112.8
- C-H: COC(=O)CNC(=O)c1[c]c(SC)ccc1 + hydrogen atom, [H] | 112.4
- C-H: COC(=O)CNC(=O)c1[c]ccc(SC)c1 + hydrogen atom, [H] | 111.9
- N-H: COC(=O)C[N]C(=O)c1cccc(SC)c1 + hydrogen atom, [H] | 108.8
- C-C: COC(=O)CN[C]=O + CSc1c[c]ccc1 | 102.4
- C-O: methoxy radical, C[O] + CSc1cccc(C(=O)NC[C]=O)c1 | 102.4
- C-H: [CH2]OC(=O)CNC(=O)c1cccc(SC)c1 + hydrogen atom, [H] | 100.0
- C-N: COC(=O)C[NH] + CSc1cccc([C]=O)c1 | 97.1
- C-H: [CH2]Sc1cccc(C(=O)NCC(=O)OC)c1 + hydrogen atom, [H] | 94.5
- C-N: [CH2]C(=O)OC + CSc1cccc(C([NH])=O)c1 | 91.3
- C-O: methyl radical, [CH3] + CSc1cccc(C(=O)NCC([O])=O)c1 | 90.7
- C-C: CO[C]=O + [CH2]NC(=O)c1cccc(SC)c1 | 87.2
- C-S: COC(=O)CNC(=O)c1c[c]ccc1 + C[S] | 86.9
- C-H: COC(=O)[CH]NC(=O)c1cccc(SC)c1 + hydrogen atom, [H] | 83.9
- C-S: COC(=O)CNC(=O)c1cccc([S])c1 + methyl radical, [CH3] | 68.1

**COC(=O)c1cccc(C(=O)NCC(C)C)c1**

- C-H: COC(=O)c1[c]ccc(C(=O)NCC(C)C)c1 + hydrogen atom, [H] | 113.9
- C-H: COC(=O)c1c[c]cc(C(=O)NCC(C)C)c1 + hydrogen atom, [H] | 113.0
- C-H: COC(=O)c1cc[c]c(C(=O)NCC(C)C)c1 + hydrogen atom, [H] | 111.7
- C-H: COC(=O)c1[c]c(C(=O)NCC(C)C)ccc1 + hydrogen atom, [H] | 111.7
- C-C: CO[C]=O + CC(C)CNC(=O)c1c[c]ccc1 | 108.2
- N-H: COC(=O)c1cccc(C(=O)[N]CC(C)C)c1 + hydrogen atom, [H] | 106.7
- C-H: [CH2]C(C)CNC(=O)c1cccc(C(=O)OC)c1 + hydrogen atom, [H] | 101.8
- C-C: COC(=O)c1c[c]ccc1 + CC(C)CN[C]=O | 101.7
- C-O: methoxy radical, C[O] + CC(C)CNC(=O)c1cccc([C]=O)c1 | 101.0
- C-H: [CH2]OC(=O)c1cccc(C(=O)NCC(C)C)c1 + hydrogen atom, [H] | 99.3
- C-H: COC(=O)c1cccc(C(=O)NC[C](C)C)c1 + hydrogen atom, [H] | 97.9
- C-N: COC(=O)c1cccc([C]=O)c1 + CC(C)C[NH] | 97.2
- C-N: COC(=O)c1cccc(C([NH])=O)c1 + [CH2]C(C)C | 96.1
- C-H: COC(=O)c1cccc(C(=O)N[CH]C(C)C)c1 + hydrogen atom, [H] | 93.9
- C-C: C[CH]CNC(=O)c1cccc(C(=O)OC)c1 + methyl radical, [CH3] | 89.2
- C-O: methyl radical, [CH3] + CC(C)CNC(=O)c1cccc(C([O])=O)c1 | 88.1
- C-C: [CH2]NC(=O)c1cccc(C(=O)OC)c1 + isopropyl radical, C[CH]C | 81.9

**COC(=O)c1cccc(C(=O)NCC2CC2)c1**

- C-H: COC(=O)c1[c]ccc(C(=O)NCC2CC2)c1 + hydrogen atom, [H] | 113.9
- C-H: COC(=O)c1c[c]cc(C(=O)NCC2CC2)c1 + hydrogen atom, [H] | 113.0
- C-H: COC(=O)c1cc[c]c(C(=O)NCC2CC2)c1 + hydrogen atom, [H] | 112.2
- C-H: COC(=O)c1[c]c(C(=O)NCC2CC2)ccc1 + hydrogen atom, [H] | 111.8
- C-H: COC(=O)c1cccc(C(=O)NCC2[CH]C2)c1 + hydrogen atom, [H] | 109.1
- C-C: CO[C]=O + O=C(NCC1CC1)c1c[c]ccc1 | 108.2
- C-H: COC(=O)c1cccc(C(=O)NC[C]2CC2)c1 + hydrogen atom, [H] | 106.7
- N-H: COC(=O)c1cccc(C(=O)[N]CC2CC2)c1 + hydrogen atom, [H] | 106.5
- C-C: COC(=O)c1c[c]ccc1 + O=[C]NCC1CC1 | 101.4
- C-O: methoxy radical, C[O] + O=[C]c1cccc(C(=O)NCC2CC2)c1 | 100.9
- C-H: [CH2]OC(=O)c1cccc(C(=O)NCC2CC2)c1 + hydrogen atom, [H] | 99.3
- C-N: COC(=O)c1cccc([C]=O)c1 + [NH]CC1CC1 | 97.1
- C-N: COC(=O)c1cccc(C([NH])=O)c1 + [CH2]C1CC1 | 92.7
- C-C: [CH2]NC(=O)c1cccc(C(=O)OC)c1 + [CH]1CC1 | 92.1
- C-H: COC(=O)c1cccc(C(=O)N[CH]C2CC2)c1 + hydrogen atom, [H] | 91.8
- C-O: methyl radical, [CH3] + [O]C(=O)c1cccc(C(=O)NCC2CC2)c1 | 88.0

**COC(=O)c1cccc(C(=O)NCCN)c1**

- C-H: COC(=O)c1[c]ccc(C(=O)NCCN)c1 + hydrogen atom, [H] | 113.8
- C-H: COC(=O)c1c[c]cc(C(=O)NCCN)c1 + hydrogen atom, [H] | 113.0
- C-H: COC(=O)c1[c]c(C(=O)NCCN)ccc1 + hydrogen atom, [H] | 112.0
- C-H: COC(=O)c1cc[c]c(C(=O)NCCN)c1 + hydrogen atom, [H] | 111.5
- C-C: CO[C]=O + NCCNC(=O)c1c[c]ccc1 | 107.8
- N-H: COC(=O)c1cccc(C(=O)[N]CCN)c1 + hydrogen atom, [H] | 106.9
- C-C: COC(=O)c1c[c]ccc1 + NCCN[C]=O | 101.5
- C-O: methoxy radical, C[O] + NCCNC(=O)c1cccc([C]=O)c1 | 100.5
- N-H: COC(=O)c1cccc(C(=O)NCC[NH])c1 + hydrogen atom, [H] | 100.3
- C-N: COC(=O)c1cccc([C]=O)c1 + [NH]CCN | 97.7
- C-N: COC(=O)c1cccc(C([NH])=O)c1 + [CH2]CN | 97.3
- C-H: COC(=O)c1cccc(C(=O)NC[CH]N)c1 + hydrogen atom, [H] | 92.5
- C-H: COC(=O)c1cccc(C(=O)N[CH]CN)c1 + hydrogen atom, [H] | 92.2
- C-N: [CH2]CNC(=O)c1cccc(C(=O)OC)c1 + amino radical, [NH2] | 88.1
- C-O: methyl radical, [CH3] + NCCNC(=O)c1cccc(C([O])=O)c1 | 87.5
- C-C: [CH2]NC(=O)c1cccc(C(=O)OC)c1 + [CH2]N | 77.4

**COC(=O)c1cccc(C(=O)NCN(C)C)c1**

- C-H: COC(=O)c1[c]ccc(C(=O)NCN(C)C)c1 + hydrogen atom, [H] | 113.7
- C-H: COC(=O)c1c[c]cc(C(=O)NCN(C)C)c1 + hydrogen atom, [H] | 113.1
- C-H: COC(=O)c1cc[c]c(C(=O)NCN(C)C)c1 + hydrogen atom, [H] | 111.7
- C-H: COC(=O)c1[c]c(C(=O)NCN(C)C)ccc1 + hydrogen atom, [H] | 111.4
- C-C: CO[C]=O + CN(C)CNC(=O)c1c[c]ccc1 | 107.9
- N-H: COC(=O)c1cccc(C(=O)[N]CN(C)C)c1 + hydrogen atom, [H] | 106.3
- C-C: COC(=O)c1c[c]ccc1 + CN(C)CN[C]=O | 100.8
- C-O: methoxy radical, C[O] + CN(C)CNC(=O)c1cccc([C]=O)c1 | 100.7
- C-H: [CH2]OC(=O)c1cccc(C(=O)NCN(C)C)c1 + hydrogen atom, [H] | 99.3
- C-N: COC(=O)c1cccc([C]=O)c1 + CN(C)C[NH] | 97.3
- C-H: [CH2]N(C)CNC(=O)c1cccc(C(=O)OC)c1 + hydrogen atom, [H] | 91.9
- C-H: COC(=O)c1cccc(C(=O)N[CH]N(C)C)c1 + hydrogen atom, [H] | 91.9
- C-N: COC(=O)c1cccc(C([NH])=O)c1 + [CH2]N(C)C | 89.4
- C-O: methyl radical, [CH3] + CN(C)CNC(=O)c1cccc(C([O])=O)c1 | 87.8
- C-N: C[N]CNC(=O)c1cccc(C(=O)OC)c1 + methyl radical, [CH3] | 79.6
- C-N: [CH2]NC(=O)c1cccc(C(=O)OC)c1 + C[N]C | 75.2

**COC(=O)c1cccc(C(=O)NCNC(C)=O)c1**

- C-H: COC(=O)c1[c]ccc(C(=O)NCNC(C)=O)c1 + hydrogen atom, [H] | 113.9
- C-H: COC(=O)c1c[c]cc(C(=O)NCNC(C)=O)c1 + hydrogen atom, [H] | 113.1
- C-H: COC(=O)c1[c]c(C(=O)NCNC(C)=O)ccc1 + hydrogen atom, [H] | 112.2
- C-H: COC(=O)c1cc[c]c(C(=O)NCNC(C)=O)c1 + hydrogen atom, [H] | 111.8
- N-H: COC(=O)c1cccc(C(=O)NC[N]C(C)=O)c1 + hydrogen atom, [H] | 110.1
- N-H: COC(=O)c1cccc(C(=O)[N]CNC(C)=O)c1 + hydrogen atom, [H] | 109.6
- C-C: CO[C]=O + CC(=O)NCNC(=O)c1c[c]ccc1 | 107.9
- C-C: COC(=O)c1c[c]ccc1 + CC(=O)NCN[C]=O | 102.6
- C-O: methoxy radical, C[O] + CC(=O)NCNC(=O)c1cccc([C]=O)c1 | 101.0
- C-N: COC(=O)c1cccc([C]=O)c1 + CC(=O)NC[NH] | 99.6
- C-H: [CH2]OC(=O)c1cccc(C(=O)NCNC(C)=O)c1 + hydrogen atom, [H] | 99.3
- C-N: COC(=O)c1cccc(C(=O)NC[NH])c1 + acetyl radical, C[C]=O | 99.1
- C-H: [CH2]C(=O)NCNC(=O)c1cccc(C(=O)OC)c1 + hydrogen atom, [H] | 98.2
- C-N: COC(=O)c1cccc(C([NH])=O)c1 + [CH2]NC(C)=O | 93.1
- C-N: [CH2]NC(=O)c1cccc(C(=O)OC)c1 + CC([NH])=O | 93.1
- C-H: COC(=O)c1cccc(C(=O)N[CH]NC(C)=O)c1 + hydrogen atom, [H] | 91.6
- C-C: COC(=O)c1cccc(C(=O)NCN[C]=O)c1 + methyl radical, [CH3] | 89.6
- C-O: methyl radical, [CH3] + CC(=O)NCNC(=O)c1cccc(C([O])=O)c1 | 88.2